A distorted molecule, calculated positions (nm) and forces (kJ/mol/nm, ±9). Atoms in the order of the SMILES, hydrogens last

C=CO[C@@H](/C=C/CCl)[N+](=O)[O-]

Energy above the relaxed shape: 126.7 kJ/mol

atom  x (nm)   y (nm)   z (nm)   Fx (kJ/mol/nm)  Fy (kJ/mol/nm)  Fz (kJ/mol/nm)
C1    0.0982   0.1089   0.2829   4195            -710            948
C2    -0.0184  0.1397   0.2435   -2785           -1276           -5021
O3    -0.0716  0.1036   0.1084   1537            -161            1901
C4    0.0215   0.0314   0.0267   -3509           2338            1346
C5    -0.0577  -0.0219  -0.0828  -1261           4659            -869
C6    -0.0375  -0.1359  -0.1334  -579            -4076           -2820
C7    -0.1136  -0.1877  -0.2557  646             -576            1112
Cl8   -0.2155  -0.3250  -0.2060  -166            -316            145
N9    0.1218   0.1277   -0.0150  4321            -2738           -2075
O10   0.2340   0.0763   -0.0421  -987            -329            878
O11   0.1004   0.2391   -0.0413  -1872           3445            -3
H12   0.1805   0.0631   0.2217   -1112           443             681
H13   0.1256   0.1407   0.3823   107             -100            92
H14   -0.0990  0.1834   0.2899   -1229           997             1274
H15   0.0689   -0.0453  0.0744   1435            -1713           1489
H16   -0.1254  0.0487   -0.1375  573             -477            851
H17   0.0258   -0.2082  -0.0878  587             -424            209
H18   -0.1791  -0.1225  -0.3057  -722            1319            -6
H19   -0.0518  -0.2259  -0.3340  821             -305            -134